# Proton affinity by substituent (computed, gas phase, 298.15 K, ±2 kJ/mol)

substituent,molecule,product,proton affinity (kJ/mol)
difluoromethyl,CS(=O)(=O)COCOCC(F)F,CS(=O)(=O)COC[OH+]CC(F)F,838.9
benzyl,CS(=O)(=O)COCOCCc1ccccc1,CS(=O)(=O)COC[OH+]CCc1ccccc1,865.8
isopropyl,CC(C)COCOCS(C)(=O)=O,CC(C)C[OH+]COCS(C)(=O)=O,872.5
cyclopropyl,CS(=O)(=O)COCOCC1CC1,CS(=O)(=O)COC[OH+]CC1CC1,879.2
dihydroxyboryl,CS(=O)(=O)COCOCB(O)O,CS(=O)(=O)COC[OH+]CB(O)O,861.4
H,COCOCS(C)(=O)=O,C[OH+]COCS(C)(=O)=O,854.0
propargyl,C#CCCOCOCS(C)(=O)=O,C#CCC[OH+]COCS(C)(=O)=O,860.3